## Reaction thermochemistry (computed, isolated molecules, 298.15 K, machine-learned potential, ±4 kJ/mol)

reaction: reaction enthalpy (kJ/mol) | Gibbs energy of reaction (kJ/mol)
CC=Cc1cccc(C(F)(F)F)c1 + C[N+](=O)[O-] ⇌ O=[N+]([O-])CC=Cc1cccc(C(F)(F)F)c1 + C: -9.5 | 3.6
O=[N+]([O-])CCC(Br)c1cccc(C(F)(F)F)c1 ⇌ O=[N+]([O-])CC=Cc1cccc(C(F)(F)F)c1 + Br: 64.2 | 15.7
O=[N+]([O-])CC1CC=CCC1c1cccc(C(F)(F)F)c1 ⇌ O=[N+]([O-])CC=Cc1cccc(C(F)(F)F)c1 + C=CC=C: 165.5 | 100.7
O=[N+]([O-])CC=Cc1ccc(Cl)c(C(F)(F)F)c1 + Cl ⇌ O=[N+]([O-])CC=Cc1cccc(C(F)(F)F)c1 + ClCl: 108.3 | 105.0
O=[N+]([O-])CC=Cc1cc(Cl)cc(CO)c1 + Cl ⇌ O=[N+]([O-])CC=Cc1cccc(CO)c1 + ClCl: 121.3 | 118.9
O=Cc1cccc(C=CC[N+](=O)[O-])c1 + [H][H] ⇌ O=[N+]([O-])CC=Cc1cccc(CO)c1: -59.3 | -24.5
O=[N+]([O-])C(Cl)C=Cc1cccc(CO)c1 + Cl ⇌ O=[N+]([O-])CC=Cc1cccc(CO)c1 + ClCl: 102.7 | 100.0
O=[N+]([O-])CC=Cc1cc(CO)ccc1[N+](=O)[O-] + O ⇌ O=[N+]([O-])CC=Cc1cccc(CO)c1 + O[N+](=O)[O-]: 111.8 | 105.0